## Enthalpies of isomers of C8H15BrO2, calculated (isolated molecules, 298.15 K, from a machine-learned potential, ±0.5 kcal/mol)

isomer	enthalpy above the lowest of these (kcal/mol)
COC(=O)[C@@H](Br)CC(C)(C)C	0.0
CC(=O)CCC[C@@H](Br)CCO	6.5
COCCC[C@@H](Br)CC(C)=O	18.1